Bond dissociation enthalpies, computed (isolated molecules, 298.15 K, some bonds left out, ±0.02 eV)

CSCNC(=O)c1cccc(C#N)c1

bond,radicals formed,bond dissociation enthalpy (eV)
C-C,CSCNC(=O)c1c[c]ccc1 + [C]#N,5.764
C-H,CSCNC(=O)c1cc[c]c(C#N)c1 + [H],4.978
C-H,CSCNC(=O)c1c[c]cc(C#N)c1 + [H],4.925
C-H,CSCNC(=O)c1[c]c(C#N)ccc1 + [H],4.883
C-H,CSCNC(=O)c1[c]ccc(C#N)c1 + [H],4.837
N-H,CSC[N]C(=O)c1cccc(C#N)c1 + [H],4.564
C-C,CSCN[C]=O + N#Cc1c[c]ccc1,4.386
C-N,CSC[NH] + N#Cc1cccc([C]=O)c1,4.226
C-H,[CH2]SCNC(=O)c1cccc(C#N)c1 + [H],4.103
C-H,CS[CH]NC(=O)c1cccc(C#N)c1 + [H],3.964
C-N,[CH2]SC + N#Cc1cccc(C([NH])=O)c1,3.827
C-S,[CH3] + N#Cc1cccc(C(=O)NC[S])c1,3.263
C-S,C[S] + [CH2]NC(=O)c1cccc(C#N)c1,2.915

C=Cc1cc(-c2ccccc2)on1

bond,radicals formed,bond dissociation enthalpy (eV)
C-C,C=Cc1c[c]on1 + [c]1ccccc1,5.481
C-C,[CH]=C + [c]1cc(-c2ccccc2)on1,5.284
C-H,C=Cc1[c]c(-c2ccccc2)on1 + [H],5.232
C-H,C=Cc1cc(-c2[c]cccc2)on1 + [H],4.949
C-H,C=Cc1cc(-c2cc[c]cc2)on1 + [H],4.904
C-H,C=Cc1cc(-c2c[c]ccc2)on1 + [H],4.898
C-H,[CH]=Cc1cc(-c2ccccc2)on1 + [H],4.838
C-H,C=[C]c1cc(-c2ccccc2)on1 + [H],4.696

OC(Cl)Br

bond,radicals formed,bond dissociation enthalpy (eV)
C-H,O[C](Cl)Br + [H],4.178
C-O,[OH] + Cl[CH]Br,4.131
C-Cl,O[CH]Br + [Cl],3.436
C-Br,O[CH]Cl + [Br],2.785

O=C(OCC(F)(F)F)C(O)c1ccccc1

bond,radicals formed,bond dissociation enthalpy (eV)
C-F,O=C(OC[C](F)F)C(O)c1ccccc1 + [F],5.493
C-H,O=C(OCC(F)(F)F)C(O)c1[c]cccc1 + [H],4.909
C-H,O=C(OCC(F)(F)F)C(O)c1cc[c]cc1 + [H],4.902
C-H,O=C(OCC(F)(F)F)C(O)c1c[c]ccc1 + [H],4.890
O-H,[O]C(C(=O)OCC(F)(F)F)c1ccccc1 + [H],4.776
C-O,O=[C]C(O)c1ccccc1 + [O]CC(F)(F)F,4.390
C-H,O=C(O[CH]C(F)(F)F)C(O)c1ccccc1 + [H],4.365
C-C,[CH2]OC(=O)C(O)c1ccccc1 + F[C](F)F,4.183
C-C,O=C([CH]O)OCC(F)(F)F + [c]1ccccc1,3.786
C-C,O=[C]OCC(F)(F)F + O[CH]c1ccccc1,3.435
C-O,O=C([CH]c1ccccc1)OCC(F)(F)F + [OH],3.429
C-H,O=C(OCC(F)(F)F)[C](O)c1ccccc1 + [H],3.294

C=Cc1csc(C)n1

bond,radicals formed,bond dissociation enthalpy (eV)
C-C,[CH]=C + Cc1n[c]cs1,5.193
C-H,C=Cc1[c]sc(C)n1 + [H],5.133
C-H,[CH]=Cc1csc(C)n1 + [H],4.878
C-H,C=[C]c1csc(C)n1 + [H],4.615
C-C,C=Cc1cs[c]n1 + [CH3],4.520
C-H,[CH2]c1nc(C=C)cs1 + [H],3.865

FCOc1nnno1

bond,radicals formed,bond dissociation enthalpy (eV)
C-F,[F] + [CH2]Oc1nnno1,5.001
C-H,F[CH]Oc1nnno1 + [H],4.458
C-O,[CH2]F + [O]c1nnno1,3.438